Distorted molecules, computed positions (Å) and forces (eV/Å, ±0.009). Atoms in the order of the SMILES, hydrogens last

# c1csc(COCc2cccs2)c1

Energy above the relaxed shape: 10.652 eV

| atom | x (Å) | y (Å) | z (Å) | Fx (eV/Å) | Fy (eV/Å) | Fz (eV/Å) |
| --- | --- | --- | --- | --- | --- | --- |
| C1 | 2.674 | -0.588 | 1.908 | -1.555 | 2.501 | 6.323 |
| C2 | 2.290 | 0.197 | 3.164 | -7.028 | -1.607 | -15.053 |
| S3 | 1.191 | 1.574 | 2.636 | 1.942 | -2.964 | -0.957 |
| C4 | 1.268 | 0.837 | 0.975 | -8.406 | 11.854 | 0.082 |
| C5 | 0.361 | 1.789 | -0.115 | -0.117 | -2.972 | 0.503 |
| O6 | -1.104 | 1.838 | 0.388 | 5.164 | 3.617 | -3.104 |
| C7 | -1.513 | 0.570 | 0.257 | -4.153 | 11.308 | 23.132 |
| C8 | -1.597 | -0.110 | -0.684 | -2.827 | -9.030 | -19.371 |
| C9 | -1.114 | -1.257 | -1.028 | 2.512 | -8.702 | 0.526 |
| C10 | -1.379 | -1.969 | -2.285 | -1.709 | 6.868 | -0.768 |
| C11 | -1.962 | -1.006 | -3.204 | 0.967 | -0.589 | 5.879 |
| S12 | -2.385 | 0.433 | -2.233 | 0.052 | -0.068 | -0.804 |
| C13 | 1.946 | -0.161 | 0.839 | 4.231 | -9.390 | -6.530 |
| H14 | 3.132 | -1.504 | 2.026 | 1.330 | -1.540 | -0.013 |
| H15 | 2.824 | 0.305 | 3.854 | 7.451 | 1.214 | 10.830 |
| H16 | 0.773 | 2.817 | 0.006 | -0.491 | -0.867 | -0.846 |
| H17 | 0.363 | 1.138 | -1.247 | 0.269 | 2.555 | 3.252 |
| H18 | -1.198 | 0.223 | 1.274 | 0.305 | -1.740 | -1.125 |
| H19 | -2.709 | 0.913 | 0.875 | 1.824 | -1.419 | -1.819 |
| H20 | -0.632 | -2.011 | -0.278 | -0.525 | 1.931 | -0.856 |
| H21 | -0.949 | -2.837 | -2.572 | 1.034 | -2.696 | -0.576 |
| H22 | -2.420 | -1.080 | -4.119 | -0.567 | -0.299 | -2.094 |
| H23 | 1.914 | -0.809 | -0.284 | 0.296 | 2.032 | 3.390 |

# Cc1ccc(/C=C/[C@H]2C[C@H]2C(F)F)cc1

Energy above the relaxed shape: 0.639 eV

| atom | x (Å) | y (Å) | z (Å) | Fx (eV/Å) | Fy (eV/Å) | Fz (eV/Å) |
| --- | --- | --- | --- | --- | --- | --- |
| C1 | -0.344 | 5.065 | -0.338 | -1.204 | 2.034 | 0.571 |
| C2 | -0.229 | 3.654 | -0.076 | 1.167 | -4.115 | -0.129 |
| C3 | 0.717 | 2.830 | -0.785 | -0.534 | 2.267 | -0.263 |
| C4 | 0.882 | 1.484 | -0.574 | -0.902 | 0.105 | 0.920 |
| C5 | 0.128 | 0.842 | 0.407 | -1.458 | 1.885 | 1.037 |
| C6 | 0.242 | -0.542 | 0.715 | 0.581 | -2.360 | 0.020 |
| C7 | 0.992 | -1.465 | 0.055 | -0.983 | 0.123 | 1.137 |
| C8 | 1.075 | -2.909 | 0.408 | -1.691 | 0.616 | -0.010 |
| C9 | -0.050 | -3.597 | 1.149 | 0.666 | -0.473 | 0.031 |
| C10 | 0.197 | -3.949 | -0.267 | -0.647 | 1.639 | -1.378 |
| C11 | -0.798 | -3.471 | -1.327 | 0.406 | 0.367 | 3.183 |
| F12 | -0.209 | -3.364 | -2.490 | 0.693 | 0.056 | -1.894 |
| F13 | -1.788 | -4.371 | -1.409 | -0.739 | -0.654 | -0.435 |
| C14 | -0.822 | 1.636 | 1.181 | 3.069 | -1.110 | -3.035 |
| C15 | -0.967 | 2.952 | 0.902 | -0.076 | 2.243 | -0.351 |
| H16 | -0.065 | 5.318 | -1.348 | -0.113 | 0.076 | -0.371 |
| H17 | -1.377 | 5.461 | -0.101 | 1.058 | -0.449 | -0.443 |
| H18 | 0.330 | 5.621 | 0.311 | 0.117 | 0.143 | 0.112 |
| H19 | 1.330 | 3.339 | -1.543 | -0.252 | -0.330 | 0.275 |
| H20 | 1.576 | 0.931 | -1.146 | 0.673 | -0.387 | -0.528 |
| H21 | -0.323 | -0.926 | 1.568 | 0.044 | 0.295 | -0.136 |
| H22 | 1.555 | -1.169 | -0.787 | 0.650 | 0.308 | -0.860 |
| H23 | 2.034 | -3.277 | 0.620 | 1.180 | -0.314 | 0.260 |
| H24 | 0.236 | -4.373 | 1.828 | -0.034 | -0.020 | 0.504 |
| H25 | -0.940 | -3.056 | 1.398 | -0.236 | 0.205 | 0.008 |
| H26 | 0.708 | -4.831 | -0.547 | 0.151 | -0.969 | -0.041 |
| H27 | -1.247 | -2.508 | -1.043 | 0.134 | -0.170 | -0.187 |
| H28 | -1.367 | 1.178 | 1.913 | -1.340 | -1.107 | 1.786 |
| H29 | -1.653 | 3.540 | 1.484 | -0.379 | 0.094 | 0.221 |

# CS(=O)(=O)/C=C/F

Energy above the relaxed shape: 2.317 eV

| atom | x (Å) | y (Å) | z (Å) | Fx (eV/Å) | Fy (eV/Å) | Fz (eV/Å) |
| --- | --- | --- | --- | --- | --- | --- |
| C1 | -0.650 | 1.424 | 0.528 | -0.578 | -0.131 | -1.537 |
| S2 | 0.602 | 0.614 | -0.563 | -20.339 | 0.113 | -7.055 |
| O3 | 0.357 | 1.242 | -1.805 | 1.195 | 0.177 | -1.257 |
| O4 | 1.650 | 0.600 | 0.144 | 16.690 | -0.649 | 9.158 |
| C5 | -0.187 | -1.028 | -0.630 | 1.095 | -0.698 | 1.524 |
| C6 | 0.511 | -1.981 | 0.096 | -0.064 | 5.505 | -2.426 |
| F7 | 0.118 | -3.162 | 0.028 | -1.031 | -4.351 | 0.677 |
| H8 | -1.663 | 1.436 | 0.110 | 0.303 | -0.460 | -0.359 |
| H9 | -0.413 | 2.460 | 0.562 | 0.672 | 0.904 | 0.150 |
| H10 | -0.740 | 1.035 | 1.508 | 0.445 | -0.616 | 0.929 |
| H11 | -1.255 | -1.225 | -0.993 | 1.987 | 0.548 | 0.197 |
| H12 | 1.480 | -1.765 | 0.557 | -0.375 | -0.344 | -0.002 |

# CC(=O)[C@H]1C=CCC[C@@H]1C(=O)O

Energy above the relaxed shape: 4.472 eV

| atom | x (Å) | y (Å) | z (Å) | Fx (eV/Å) | Fy (eV/Å) | Fz (eV/Å) |
| --- | --- | --- | --- | --- | --- | --- |
| C1 | -0.735 | 0.513 | -2.972 | 1.988 | 0.073 | -0.099 |
| C2 | -0.993 | -0.053 | -1.597 | -2.673 | -0.547 | -0.779 |
| O3 | -2.037 | -0.700 | -1.300 | 2.742 | 1.669 | -0.808 |
| C4 | 0.068 | 0.300 | -0.667 | -2.711 | -0.418 | 5.532 |
| C5 | -0.289 | 1.781 | 0.022 | 2.298 | -7.472 | -2.531 |
| C6 | -0.114 | 1.945 | 1.272 | -0.298 | -2.505 | 2.293 |
| C7 | 0.160 | 0.940 | 2.381 | -3.873 | -1.781 | -5.910 |
| C8 | 0.792 | -0.193 | 1.710 | -0.349 | -5.754 | 2.922 |
| C9 | -0.067 | -0.856 | 0.610 | 4.014 | 5.456 | -3.560 |
| C10 | 0.563 | -2.045 | -0.038 | -1.858 | 0.846 | 0.497 |
| O11 | 0.984 | -2.271 | -1.114 | 1.517 | 0.929 | -2.916 |
| O12 | 0.399 | -2.964 | 0.805 | 2.095 | -7.906 | 3.209 |
| H13 | -0.429 | 1.620 | -2.980 | 0.117 | -1.723 | 0.316 |
| H14 | 0.081 | -0.179 | -3.425 | -1.173 | 1.461 | 0.574 |
| H15 | -1.592 | 0.490 | -3.561 | -1.472 | -0.436 | -1.079 |
| H16 | 1.035 | 0.266 | -1.053 | 1.463 | 0.081 | -0.800 |
| H17 | -0.513 | 2.316 | -0.777 | -1.189 | 3.634 | -2.443 |
| H18 | -0.427 | 2.840 | 1.487 | -1.243 | 5.117 | 2.266 |
| H19 | 0.650 | 1.394 | 3.056 | 4.122 | 2.907 | 4.897 |
| H20 | -0.714 | 0.525 | 2.877 | -0.632 | 0.530 | -0.235 |
| H21 | 0.928 | -1.069 | 2.540 | -0.297 | 1.754 | -1.526 |
| H22 | 1.783 | -0.086 | 1.417 | 1.700 | 0.765 | -0.959 |
| H23 | -1.079 | -0.855 | 0.816 | -1.918 | -0.804 | 0.500 |
| H24 | 0.948 | -3.923 | 0.532 | -2.374 | 4.127 | 0.642 |